Conformers of CC(C)(C)[C@H](N)C(=O)OCC=O, computed (gas phase, atoms numbered as in the SMILES, hydrogens last, ±0.004 eV)

conformer	shape	relative energy (eV)
1	C1-C2-C5-N6 53°; C2-C5-N6-H23 -78°; C2-C5-C7-O8 82°; C5-C7-O9-C10 -175°; C7-O9-C10-C11 75°	0.000
2	C1-C2-C5-N6 -178°; C2-C5-N6-H23 -81°; C2-C5-C7-O8 93°; C5-C7-O9-C10 179°; C7-O9-C10-C11 -73°	0.002
3	C1-C2-C5-N6 -68°; C2-C5-N6-H23 169°; C2-C5-C7-O8 -100°; C5-C7-O9-C10 172°; C7-O9-C10-C11 -73°	0.046
4	C1-C2-C5-N6 -180°; C2-C5-N6-H23 56°; C2-C5-C7-O8 -92°; C5-C7-O9-C10 -178°; C7-O9-C10-C11 76°	0.059